Distorted molecules: calculated positions (Å) and forces (eV/Å, ±0.009); atoms in the order of the SMILES, hydrogens last

## C=C[C@H](CF)N/C=C/[Si](C)(C)C

Energy above the relaxed shape: 6.164 eV

atom x y z Fx Fy Fz
C1 -0.833 2.410 -2.008 2.457 -1.430 -12.316
C2 -1.079 2.633 -0.889 -1.498 3.565 18.813
C3 -1.953 1.741 0.121 1.750 -4.158 -3.774
C4 -3.127 2.420 0.678 -5.413 -4.728 -8.263
F5 -2.820 3.337 1.396 2.878 7.777 6.622
N6 -1.226 0.973 1.257 -11.198 13.273 1.858
C7 -0.254 0.319 1.139 12.688 -13.007 -2.099
C8 0.081 -0.540 0.003 -2.076 3.579 2.261
Si9 1.305 -1.815 -0.019 2.690 1.630 2.494
C10 2.215 -1.866 1.715 -1.477 -1.108 -1.202
C11 0.678 -3.449 -0.290 -3.042 -1.507 -1.570
C12 2.643 -1.291 -1.242 0.864 -1.682 1.431
H13 -0.279 3.072 -2.595 1.143 0.836 -0.750
H14 -1.272 1.661 -2.556 -1.010 -1.951 -1.108
H15 -0.510 3.437 -0.191 -1.280 -1.299 -2.135
H16 -2.190 0.892 -0.655 -0.550 1.280 1.726
H17 -3.889 1.796 1.150 0.337 -0.598 0.011
H18 -3.756 2.918 -0.297 1.493 -1.491 1.977
H19 -1.124 1.770 1.970 -0.339 -1.860 -0.625
H20 0.283 -0.040 2.156 -0.963 1.251 -2.258
H21 -0.510 -0.276 -0.876 0.196 -0.209 -0.084
H22 2.880 -2.720 1.596 0.688 0.393 0.061
H23 1.611 -2.153 2.581 -0.261 0.317 -0.179
H24 2.663 -0.915 1.870 0.875 0.524 0.344
H25 0.249 -3.351 -1.407 0.353 -0.839 2.439
H26 1.417 -4.206 -0.292 1.042 -0.667 -0.341
H27 -0.070 -3.851 0.512 0.815 1.127 -1.749
H28 2.265 -1.217 -2.200 -0.941 0.227 -2.190
H29 3.165 -0.389 -1.037 -0.043 1.079 0.567
H30 3.467 -2.010 -1.307 -0.176 -0.323 0.035

## N#CCC[C@H](CO)c1ccc(C#N)cc1

Energy above the relaxed shape: 2.204 eV

atom x y z Fx Fy Fz
N1 -1.075 -2.766 -2.494 -2.774 -14.635 0.590
C2 -0.877 -1.724 -2.541 2.889 15.841 -0.500
C3 -0.610 -0.251 -2.486 1.593 -0.262 1.102
C4 -1.456 0.486 -1.401 -0.206 -0.847 -0.077
C5 -1.259 -0.098 0.084 1.570 -0.258 -4.603
C6 -2.119 0.599 0.994 -3.999 0.152 1.195
O7 -3.590 0.492 0.543 1.681 -1.673 1.115
C8 0.194 -0.002 0.430 -2.034 -1.632 0.433
C9 0.836 -1.182 0.697 2.459 -1.251 0.674
C10 2.160 -1.245 1.137 1.218 5.179 0.281
C11 2.795 0.108 1.326 -1.178 -1.624 -0.346
C12 4.168 0.200 1.809 -7.723 -0.468 -2.815
N13 5.202 0.256 2.193 6.799 0.380 2.489
C14 2.039 1.297 1.049 5.102 -0.369 1.694
C15 0.783 1.188 0.636 -0.876 1.802 -0.773
H16 -0.742 0.217 -3.459 -0.222 -0.205 -0.017
H17 0.510 -0.117 -2.238 -1.639 -0.344 -0.372
H18 -1.154 1.545 -1.466 -0.407 -0.329 0.202
H19 -2.528 0.338 -1.663 0.729 0.522 0.249
H20 -1.479 -1.151 -0.095 -0.365 -0.085 0.732
H21 -2.031 0.206 2.017 -0.111 0.242 -0.225
H22 -1.977 1.667 0.991 0.239 0.287 0.083
H23 -3.851 -0.463 0.703 0.505 1.775 -0.274
H24 0.397 -2.131 0.586 -1.080 -0.801 -0.339
H25 2.816 -2.051 1.374 -0.320 -0.853 -0.073
H26 2.602 2.267 1.212 -1.086 -1.166 -0.307
H27 0.295 2.098 0.398 -0.767 0.622 -0.118

## COC/C=C/C=C\C=C/Br

Energy above the relaxed shape: 9.376 eV

atom x y z Fx Fy Fz
C1 1.106 3.483 -0.851 17.000 -7.695 -9.787
O2 1.013 2.155 -0.732 -9.514 4.082 4.296
C3 1.669 1.261 -1.185 8.291 -5.826 3.784
C4 1.479 -0.101 -0.648 2.833 -4.163 -2.958
C5 0.406 -0.573 -0.056 -4.140 6.241 -0.039
C6 -0.199 -1.766 0.097 2.789 -10.059 0.242
C7 -1.194 -2.489 0.823 3.027 8.846 -3.330
C8 -2.139 -1.534 1.225 -2.865 -1.921 2.779
C9 -3.203 -1.903 1.946 1.386 -3.660 -1.292
Br10 -3.692 -3.824 2.255 0.457 1.654 -0.209
H11 1.614 3.579 -2.095 -2.569 0.780 2.797
H12 2.293 3.616 -0.531 -2.576 0.623 0.437
H13 0.536 4.052 -0.497 -8.947 7.802 4.984
H14 2.078 1.223 -2.087 1.155 0.431 -4.436
H15 2.971 1.427 -0.470 -1.679 -0.186 -1.531
H16 2.273 -1.077 -1.104 -2.047 3.376 1.378
H17 -0.388 0.342 -0.009 1.585 -1.742 0.621
H18 0.598 -2.765 -0.338 -1.738 3.021 0.914
H19 -1.123 -3.465 0.737 -0.664 -4.373 0.168
H20 -2.097 -0.468 1.206 0.941 0.479 -0.595
H21 -3.815 -1.292 2.432 -2.726 2.290 1.776

## CC(=O)NCC(F)F

Energy above the relaxed shape: 0.135 eV

atom x y z Fx Fy Fz
C1 1.729 1.383 1.073 -0.351 0.064 -1.609
C2 0.377 0.779 0.772 -0.063 0.410 1.821
O3 -0.480 0.685 1.638 -0.046 -0.017 0.065
N4 0.135 0.391 -0.476 -0.049 -0.173 -0.959
C5 -1.092 -0.206 -0.863 -1.049 -0.913 0.525
C6 -1.155 -1.702 -0.518 1.427 0.918 -0.489
F7 -2.297 -2.216 -0.932 -1.247 -0.339 -0.105
F8 -0.176 -2.338 -1.242 0.169 0.044 0.109
H9 2.031 1.147 2.054 0.297 -0.429 1.004
H10 2.467 1.077 0.331 0.124 -0.049 0.184
H11 1.640 2.457 1.002 -0.091 0.341 -0.003
H12 0.874 0.348 -1.121 0.873 0.024 -0.632
H13 -1.913 0.287 -0.349 -0.023 0.030 0.066
H14 -1.264 -0.139 -1.926 0.163 0.168 -0.339
H15 -0.969 -1.915 0.523 -0.135 -0.078 0.360

## CC(=O)NCN(C=O)CC(F)(F)F

Energy above the relaxed shape: 0.311 eV

atom x y z Fx Fy Fz
C1 0.231 1.266 3.187 -0.232 0.458 -0.477
C2 0.517 1.021 1.734 0.516 -0.074 -0.904
O3 0.536 1.904 0.869 -0.122 -0.745 0.973
N4 0.788 -0.284 1.419 -0.111 -0.077 0.185
C5 0.946 -0.664 0.020 -0.632 -2.396 1.560
N6 -0.312 -0.700 -0.682 -1.167 0.256 -1.126
C7 -1.257 -1.683 -0.356 1.249 2.864 -1.436
O8 -1.031 -2.451 0.509 0.097 -2.259 1.938
C9 -0.625 0.342 -1.666 0.488 -0.414 0.937
C10 -0.053 0.018 -3.023 -0.635 1.030 1.364
F11 -0.570 -1.075 -3.486 -0.799 -1.745 -0.992
F12 1.249 -0.152 -2.969 1.147 0.132 -0.167
F13 -0.347 1.008 -3.855 0.180 0.433 -0.598
H14 0.444 0.441 3.839 0.223 -0.403 0.142
H15 0.762 2.149 3.500 0.206 0.234 0.136
H16 -0.821 1.487 3.247 -0.474 0.141 0.168
H17 0.555 -1.011 2.099 0.169 0.494 -0.613
H18 1.384 -1.701 0.020 -0.406 1.053 -0.006
H19 1.623 -0.003 -0.429 0.665 0.968 -0.779
H20 -2.191 -1.621 -0.922 -0.036 0.037 -0.180
H21 -1.698 0.424 -1.746 -0.309 0.068 -0.199
H22 -0.223 1.297 -1.331 -0.019 -0.055 0.075

## C/C(=C\C(=O)O)C1CCC1

Energy above the relaxed shape: 2.149 eV

atom x y z Fx Fy Fz
C1 0.972 1.450 -1.128 2.547 4.114 -0.344
C2 0.153 0.558 -0.514 -3.900 -11.696 -6.694
C3 -0.249 -0.752 -1.363 1.538 4.356 2.469
C4 0.187 -1.060 -2.734 -0.228 0.277 0.822
O5 0.954 -0.447 -3.437 0.248 0.182 -0.267
O6 -0.405 -2.200 -3.166 -0.055 -0.134 -0.077
C7 -0.441 0.524 0.730 -0.456 1.923 3.331
C8 0.576 0.675 1.892 -0.172 0.155 0.676
C9 -0.446 -0.045 2.798 0.011 0.036 -0.028
C10 -1.098 -0.625 1.523 0.195 -0.270 -0.281
H11 1.249 1.348 -2.169 -0.341 -0.508 0.078
H12 0.467 2.405 -0.971 0.450 0.678 -0.167
H13 1.878 1.471 -0.520 0.409 0.487 -0.080
H14 -0.906 -1.490 -0.926 0.025 0.198 0.155
H15 -0.075 -2.342 -4.062 0.009 0.013 0.005
H16 -1.102 1.396 0.737 -0.242 0.172 0.529
H17 1.451 0.050 1.714 -0.039 -0.018 -0.075
H18 0.896 1.678 2.166 0.019 0.015 0.038
H19 -1.106 0.670 3.287 0.000 0.006 0.001
H20 -0.065 -0.745 3.536 -0.015 -0.034 -0.020
H21 -0.644 -1.581 1.263 -0.014 -0.007 -0.007
H22 -2.180 -0.719 1.490 0.010 0.055 -0.065